# Calculated geometry (gas phase, Å, at the energy minimum)

26
C8H13NO3S
C -0.2067 -0.6894 2.0401
C 0.5305 -0.0152 0.1229
C -3.8086 -0.4675 0.7443
H -4.8336 -0.2361 1.0255
C 2.0611 -1.2241 -1.3844
H 2.5048 -1.7688 -0.5527
H 0.5806 1.8768 -1.8177
O -2.9130 -0.3893 3.1969
S -2.7868 0.3081 1.9516
C -1.1769 -0.0348 1.3689
H 3.5006 1.0874 -1.1326
C 0.9483 0.8983 -2.1201
H 2.8163 -1.1070 -2.1611
H 3.1832 0.4559 0.4869
H 1.2419 -1.8173 -1.7906
O 0.9027 -0.6810 1.2560
N -0.6968 0.3905 0.1381
O -3.0151 1.7166 1.8807
H -0.1535 -1.1681 2.9987
H 2.4056 1.9524 -0.0485
H -3.6339 -1.5389 0.7647
C 1.5677 0.1565 -0.9412
H 0.1132 0.3405 -2.5398
H -3.5717 -0.0401 -0.2264
H 1.7042 1.0307 -2.8940
C 2.7358 0.9639 -0.3661
SMILES: CC(C)(C)c1nc(S(C)(=O)=O)co1

17
C6H8BrNO
H -0.1149 0.3570 2.3840
N -1.2455 -0.7963 -0.5902
C -1.3397 -2.0294 -0.9359
H -1.2160 1.2355 1.3205
C 0.5685 1.6790 -0.7507
C -0.1680 1.0894 1.5797
O -0.2320 -2.7741 -0.7809
H -0.4599 1.8393 -1.0724
H 1.6602 -2.2592 -0.0578
H 0.2314 2.0347 1.9455
C 0.0779 -0.6764 -0.1465
H 0.9673 2.6250 -0.3859
C 0.6790 -1.8787 -0.2668
Br -2.8270 -2.8929 -1.6166
H 1.1517 1.3690 -1.6166
C 0.6130 0.6240 0.3527
H 1.6540 0.4542 0.6379
SMILES: CC(C)c1coc(Br)n1

20
C7H8F3NO
H 1.6713 0.2883 2.1777
H -1.4122 -1.6158 1.1160
H 1.6064 -1.6922 0.6754
H -0.5658 -2.7027 0.0129
O 0.6236 1.0401 -2.0749
C 0.4765 -0.1840 -0.2379
H 0.9866 -1.1055 3.0228
H -0.0738 0.1701 2.4136
C 0.6814 -1.1492 0.8821
F -1.8241 2.0622 -3.1187
C -0.4755 -2.1443 0.9437
F -2.3986 2.6126 -1.1153
F -0.7018 3.5549 -2.0534
N -0.6306 0.6674 -0.2722
C -1.3652 2.4053 -1.9132
H -0.3246 -2.8518 1.7579
C 0.8294 -0.4024 2.2060
H 2.1425 -0.3451 -1.7274
C 1.2261 0.0548 -1.3375
C -0.4717 1.3374 -1.3576
SMILES: CC(C)c1coc(C(F)(F)F)n1